Electron affinities of radicals (computed, isolated molecules, 298.15 K, ±2 kJ/mol)

radical: anion; electron affinity (kJ/mol)
COCOC(=O)[C](N)CO: COCOC(=O)[C-](N)CO; 143.2
COCOC(=O)C([NH])CO: COCOC(=O)C([NH-])CO; 181.1
COCOC(=O)C(N)C[O]: COCOC(=O)C(N)C[O-]; 251.8
COCOC(=O)[C](N)Cc1ccccc1: COCOC(=O)[C-](N)Cc1ccccc1; 131.7
COCOC(=O)C([NH])Cc1ccccc1: COCOC(=O)C([NH-])Cc1ccccc1; 150.7
COCOC(=O)[C](N)F: COCOC(=O)[C-](N)F; 132.3
COCOC(=O)[C](N)N: COCOC(=O)[C-](N)N; 83.0
COCOC(=O)C([NH])N: COCOC(=O)C([NH-])N; 162.4
COCOC(=O)[C](N)S: COCOC(=O)[C-](N)S; 151.9
COCOC(=O)C(N)[S]: COCOC(=O)C(N)[S-]; 263.8
COCOC(=O)[C](N)S(C)(=O)=O: COCOC(=O)[C-](N)S(C)(=O)=O; 212.7
[CH2]S(=O)(=O)C(N)C(=O)OCOC: [CH2-]S(=O)(=O)C(N)C(=O)OCOC; 266.8
COCOC(=O)[C](N)c1ccccc1: COCOC(=O)[C-](N)c1ccccc1; 150.0
COCOC(=O)C([NH])c1ccccc1: COCOC(=O)C([NH-])c1ccccc1; 148.4
[CH2]S(=O)(=O)C(N)C(=O)OCC#N: [CH2-]S(=O)(=O)C(N)C(=O)OCC#N; 280.8
CS(=O)(=O)[C](N)C(=O)OCC#N: CS(=O)(=O)[C-](N)C(=O)OCC#N; 242.1
CS(=O)(=O)C(N)C(=O)O[CH]C#N: CS(=O)(=O)C(N)C(=O)O[CH-]C#N; 222.3
[CH2]S(=O)(=O)C(N)C(=O)OCC(F)(F)F: [CH2-]S(=O)(=O)C(N)C(=O)OCC(F)(F)F; 274.6
CS(=O)(=O)[C](N)C(=O)OCC(F)(F)F: CS(=O)(=O)[C-](N)C(=O)OCC(F)(F)F; 232.4
[CH2]S(=O)(=O)C(N)C(=O)OCC1CC1: [CH2-]S(=O)(=O)C(N)C(=O)OCC1CC1; 249.2
CS(=O)(=O)[C](N)C(=O)OCC1CC1: CS(=O)(=O)[C-](N)C(=O)OCC1CC1; 201.4
CS(=O)(=O)[C](N)C(=O)OCCO: CS(=O)(=O)[C-](N)C(=O)OCCO; 229.5
CS(=O)(=O)C(N)C(=O)OCC[O]: CS(=O)(=O)C(N)C(=O)OCC[O-]; 280.4
[CH2]S(=O)(=O)C(N)C(=O)OCCc1ccccc1: [CH2-]S(=O)(=O)C(N)C(=O)OCCc1ccccc1; 262.1
CS(=O)(=O)[C](N)C(=O)OCCc1ccccc1: CS(=O)(=O)[C-](N)C(=O)OCCc1ccccc1; 204.4